Geometry (calculated, isolated molecules, Å, at the energy minimum):

21
C7H10N2O2
O 1.238 0.610 0.346
H 2.813 1.070 1.490
C 2.450 -1.646 1.655
C -1.961 0.157 -1.494
H 1.236 1.478 2.220
O -2.855 0.283 -0.686
H -1.713 0.406 -3.612
N -0.839 0.627 1.308
C 1.768 -0.589 2.401
H -1.816 0.579 1.034
C -2.233 -0.252 -2.917
H 0.737 -0.885 2.579
N 2.984 -2.473 1.049
H -3.301 -0.236 -3.107
H 2.258 -0.466 3.367
H 0.099 -0.400 -1.605
H -0.193 1.304 -1.707
C 1.792 0.737 1.651
C -0.116 0.554 0.276
C -0.501 0.402 -1.171
H -1.848 -1.260 -3.077
SMILES: CC(=O)CC(=N)OCCC#N

18
C5H9NO3
O -0.823 -0.890 2.111
H -0.173 -1.540 -0.752
C 0.837 -2.547 1.726
C -0.359 2.156 -2.077
H 0.494 -2.959 2.670
H 1.317 -0.818 -0.240
H 1.877 -2.233 1.820
C 0.244 -0.818 -0.043
H -0.376 3.158 -0.489
H 0.035 2.249 -3.083
H -1.446 2.074 -2.077
H -1.308 0.841 1.163
N -1.056 1.302 0.294
C -0.298 0.545 -0.382
C -0.005 -1.358 1.349
O 0.079 3.235 -1.338
O 0.164 0.909 -1.596
H 0.798 -3.305 0.945
SMILES: CC(=O)CC(=N)OCO

21
C7H10N2O2
N 1.002 -0.617 1.693
H -0.393 0.868 -1.259
H -1.665 -2.526 -2.078
C -1.518 0.949 2.167
O 0.573 1.580 1.256
C 1.083 0.363 0.901
C -1.482 -1.468 -1.928
C 0.430 0.183 -1.471
H -1.665 -0.911 -2.847
N -2.546 0.489 1.909
H 2.045 1.382 -0.692
C -0.081 -1.247 -1.437
H -0.359 2.612 2.709
H 0.742 0.383 -2.499
H 2.341 -0.367 -0.648
H -2.170 -1.084 -1.172
H 1.386 -1.448 1.257
C -0.212 1.572 2.436
C 1.593 0.409 -0.508
O 0.613 -2.152 -1.026
H 0.285 1.031 3.237
SMILES: CC(=O)CCC(=N)OCC#N

20
C6H10FNO2
H -0.168 -1.743 -0.353
H 2.039 0.322 0.128
C 0.433 -1.099 0.285
H -1.728 1.392 2.489
C 1.940 1.275 -2.375
H 0.828 -1.692 1.108
C 1.527 -0.416 -0.492
C 1.028 0.245 -1.764
H 1.978 2.148 -1.722
H -2.627 -1.763 2.191
C -2.316 0.725 1.861
H -2.640 1.258 0.969
F -3.427 0.318 2.564
N -1.750 -1.689 1.685
H 2.282 -1.151 -0.785
O -0.034 -0.054 -2.261
H 2.956 0.886 -2.453
H 1.572 1.568 -3.353
O -0.399 -0.057 0.813
C -1.494 -0.473 1.466
SMILES: CC(=O)CCOC(=N)CF